Calculated proton affinities (gas phase, 298.15 K, ±1.9 kJ/mol):

C=CCOCC=CCN:

ion formed: atom, proton affinity (kJ/mol)
- C=CCOCC=CC[NH3+]: N, 971.5

C=CCOCC=CF:

- C=CC[OH+]CC=CF: O, 830.0

C=CCOCC=CO:

- C=CC[OH+]CC=CO: O, 855.3

C=CCOCC=CS:

- C=CC[OH+]CC=CS: O, 839.3
- C=CCOCC=C[SH2+]: S, 802.2

C#CCC(C=C)S(C)=O:

- C#CCC(C=C)S(C)=[OH+]: O, 907.8

C=CC(Br)S(C)=O:

- C=CC(Br)S(C)=[OH+]: O, 875.9